**Reaction enthalpies from bond strengths, calculated (gas phase, 298.15 K, bond dissociation enthalpies in kJ/mol, machine-learned potential, ±2 kJ/mol)**

CC(C)c1cocc1Cc1ccccc1 + OO -> CC(C)c1cocc1CO + Oc1ccccc1; broken C-C in CC(C)c1cocc1Cc1ccccc1 384.8, O-O in OO 209.5; formed C-O in CC(C)c1cocc1CO 343.8, C-O in Oc1ccccc1 465.9; ΔH 594.3 - 809.7 = -215.4 kJ/mol

CC(C)c1cocc1O + Cl -> CC(C)c1c(O)coc1Cl + [H][H]; broken C-H in CC(C)c1cocc1O 500.1, Cl-H in Cl 431.1; formed C-Cl in CC(C)c1c(O)coc1Cl 426.5, H-H in [H][H] 435.4; ΔH 931.2 - 861.9 = 69.3 kJ/mol